Bonds broken and formed (calculated, gas phase, 298.15 K, bond dissociation enthalpies in kcal/mol, machine-learned potential, ±0.6 kcal/mol)

C=Cc1cccc(OCCc2ccccc2)c1 + hydrogen ([H][H]) -> C=Cc1cccc(O)c1 + ethylbenzene (CCc1ccccc1): ΔH -17.2 kcal/mol
  broken: O-C in C=Cc1cccc(OCCc2ccccc2)c1 68.5, H-H in hydrogen ([H][H]) 104.1
  formed: O-H in C=Cc1cccc(O)c1 88.0, C-H in ethylbenzene (CCc1ccccc1) 101.8